## Computed conformers (gas phase, atoms numbered as in the SMILES, hydrogens last, ±0.4 kJ/mol)

### Nc1ccc(/C=C\CC(=O)O)cc1

conformer: shape | energy above the lowest (kJ/mol)
- 1: H14-N1-C2-C3 -26°; C4-C5-C6-C7 -35°; C6-C7-C8-C9 -148°; C7-C8-C9-O10 -6°; C8-C9-O11-H22 179° | 0.00
- 2: H14-N1-C2-C3 -156°; C4-C5-C6-C7 -136°; C6-C7-C8-C9 -104°; C7-C8-C9-O10 25°; C8-C9-O11-H22 -177° | 0.70
- 3: H14-N1-C2-C3 27°; C4-C5-C6-C7 -140°; C6-C7-C8-C9 -116°; C7-C8-C9-O10 -88°; C8-C9-O11-H22 -177° | 1.19

### Nc1ccc(/C=C/O)cc1

- 1: H11-N1-C2-C3 155°; C4-C5-C6-C7 21°; C6-C7-O8-H17 1° | 0.00
- 2: H11-N1-C2-C3 29°; C4-C5-C6-C7 -21°; C6-C7-O8-H17 174° | 4.66

### Nc1ccc(/C=C\O)cc1

- 1: H11-N1-C2-C3 -156°; C4-C5-C6-C7 -43°; C6-C7-O8-H17 -5° | 0.00
- 2: H11-N1-C2-C3 -156°; C4-C5-C6-C7 0°; C6-C7-O8-H17 180° | 4.23

### O=C(/C=C/C1CC1)OO

- 1: O1-C2-C3-C4 0°; C3-C4-C5-C6 146°; O1-C2-O8-O9 0°; C2-O8-O9-H17 1°; hydrogen bond O9-H···O1 1.82 Å | 0.00
- 2: O1-C2-C3-C4 1°; C3-C4-C5-C6 -32°; O1-C2-O8-O9 0°; C2-O8-O9-H17 0°; hydrogen bond O9-H···O1 1.82 Å | 7.17
- 3: O1-C2-C3-C4 0°; C3-C4-C5-C6 0°; O1-C2-O8-O9 0°; C2-O8-O9-H17 0°; hydrogen bond O9-H···O1 1.83 Å | 7.54
- 4: O1-C2-C3-C4 -178°; C3-C4-C5-C6 -33°; O1-C2-O8-O9 1°; C2-O8-O9-H17 -1°; hydrogen bond O9-H···O1 1.82 Å | 12.17
- 5: O1-C2-C3-C4 -175°; C3-C4-C5-C6 2°; O1-C2-O8-O9 1°; C2-O8-O9-H17 -1°; hydrogen bond O9-H···O1 1.82 Å | 12.45

### O=C(O)/C=C\B(O)O

- 1: O1-C2-O3-H9 0°; O1-C2-C4-C5 0°; C4-C5-B6-O7 -180°; C5-B6-O7-H12 180°; C5-B6-O8-H13 0°; hydrogen bond O8-H···O1 1.74 Å | 0.00
- 2: O1-C2-O3-H9 1°; O1-C2-C4-C5 -3°; C4-C5-B6-O7 90°; C5-B6-O7-H12 -13°; C5-B6-O8-H13 -178° | 20.51
- 3: O1-C2-O3-H9 -180°; O1-C2-C4-C5 1°; C4-C5-B6-O7 -180°; C5-B6-O7-H12 180°; C5-B6-O8-H13 -1°; hydrogen bond O8-H···O1 1.73 Å | 20.78
- 4: O1-C2-O3-H9 -1°; O1-C2-C4-C5 178°; C4-C5-B6-O7 -100°; C5-B6-O7-H12 -177°; C5-B6-O8-H13 -9° | 25.81

### O=C(O)/C=C/CCl

- 1: O1-C2-O3-H8 0°; O1-C2-C4-C5 1°; C4-C5-C6-Cl7 0° | 0.00
- 2: O1-C2-O3-H8 0°; O1-C2-C4-C5 1°; C4-C5-C6-Cl7 -119° | 1.17
- 3: O1-C2-O3-H8 -1°; O1-C2-C4-C5 179°; C4-C5-C6-Cl7 120° | 2.00
- 4: O1-C2-O3-H8 -180°; O1-C2-C4-C5 0°; C4-C5-C6-Cl7 0° | 20.87
- 5: O1-C2-O3-H8 -180°; O1-C2-C4-C5 2°; C4-C5-C6-Cl7 -118° | 24.78